## Calculated isomers (isolated molecules, 298.15 K)

### C13H19N2O4PS (±0.3 kcal/mol)

isomer	enthalpy above the lowest of these (kcal/mol)
COC(=O)[C@@H]1CC[C@H]([P@](C)CCC(=O)c2cnno2)CS1	0.6
COC(=O)[C@@H]1CC[C@@H]([P@@](C)CCC(=O)c2cnno2)CS1	2.3
COC(=O)[C@@H]1CC[C@H]([P@@](C)CCC(=O)c2cnno2)CS1	0.0
COC(=O)[C@@H]1CC[C@@H]([P@](C)CCC(=O)c2cnno2)CS1	2.1

### C3H7BN6O3 (±0.6 kcal/mol)

isomer	enthalpy above the lowest of these (kcal/mol)
NNc1ncnn1/C=N/OB(O)O	0.0
O/N=C\NCn1nnnc1B(O)O	20.4

### C13H23N3O (±0.3 kcal/mol)

isomer	enthalpy above the lowest of these (kcal/mol)
C1CCC(/N=N/[C@@H]2CCC[C@@H]3OCN[C@@H]32)CC1	2.2
C1CCC(/N=N/[C@@H]2CCC[C@@H]3OCN[C@H]32)CC1	0.0
C1CCC(/N=N/[C@@H]2CCC[C@H]3OCN[C@@H]23)CC1	0.1

### C4H3F3O3 (±0.5 kcal/mol)

isomer	enthalpy above the lowest of these (kcal/mol)
O=C1OC[C@@H]1OC(F)(F)F	0.0
O=C(OC(F)(F)F)[C@@H]1CO1	9.5